Enthalpies of isomers, computed (isolated molecules, 298.15 K):

**C10H20O2S (±0.2 kcal/mol)**

| isomer | enthalpy above the lowest of these (kcal/mol) |
| --- | --- |
| CC(C)[C@H]1CCC[C@@H](S(C)(=O)=O)C1 | 0.0 |
| CC(C)[C@H]1CCC[C@H](S(C)(=O)=O)C1 | 1.2 |

**C3H2N2O4 (±0.4 kcal/mol)**

| isomer | enthalpy above the lowest of these (kcal/mol) |
| --- | --- |
| O=C(O)c1noc(O)n1 | 0.0 |
| O=[N+]([O-])c1coc(O)n1 | 59.2 |
| O=[N+]([O-])c1nc(O)co1 | 68.6 |
| C#CN(C(=O)O)[N+](=O)[O-] | 101.4 |

**C8H14O3 (±0.2 kcal/mol)**

| isomer | enthalpy above the lowest of these (kcal/mol) |
| --- | --- |
| COC(=O)[C@H]1CC[C@@H]1CCO | 0.0 |
| COC(=O)[C@H]1CC[C@H]1CCO | 2.6 |

**C14H21F3O2 (±0.3 kcal/mol)**

| isomer | enthalpy above the lowest of these (kcal/mol) |
| --- | --- |
| FC(F)(F)O[C@]12COCC[C@H]1C[C@H]1CCCC[C@@H]1C2 | 0.0 |
| FC(F)(F)O[C@]12COCC[C@@H]1C[C@H]1CCCC[C@H]1C2 | 0.8 |
| FC(F)(F)O[C@]12COCC[C@H]1C[C@H]1CCCC[C@H]1C2 | 4.6 |
| FC(F)(F)O[C@]12COCC[C@H]1C[C@@H]1CCCC[C@@H]1C2 | 6.5 |

**C13H15N3O (±0.3 kcal/mol)**

| isomer | enthalpy above the lowest of these (kcal/mol) |
| --- | --- |
| C[C@](N)(C/C=C/c1ccccc1)c1cnno1 | 0.0 |
| C[C@](N)(C/C=C\c1ccccc1)c1cnno1 | 1.8 |

**C6H6F3NO2 (±0.5 kcal/mol)**

| isomer | enthalpy above the lowest of these (kcal/mol) |
| --- | --- |
| CC(=O)NC(=C=O)CC(F)(F)F | 0.0 |
| CC#CN[C@H](C(=O)O)C(F)(F)F | 23.6 |
| OCCc1cc(C(F)(F)F)no1 | 26.5 |

**C3H9ClO2Si (±0.3 kcal/mol)**

| isomer | enthalpy above the lowest of these (kcal/mol) |
| --- | --- |
| CO[SiH2]OCCCl | 0.0 |
| OC(O)(C[SiH3])CCl | 38.9 |
| O[C@H]([SiH3])[C@H](O)CCl | 52.9 |

**C3H6ClN3 (±0.3 kcal/mol)**

| isomer | enthalpy above the lowest of these (kcal/mol) |
| --- | --- |
| ClCN1CCN=N1 | 0.0 |
| C[C@H](CCl)N=[N+]=[N-] | 0.8 |
| [N-]=[N+]=NCCCCl | 2.6 |